# Geometry (calculated, gas phase, Å, at the energy minimum)

32
C13H17NS
H -1.885 -1.217 3.413
S 2.313 -0.415 -0.487
C -0.804 -0.692 1.645
H -1.588 -3.649 3.149
H 0.207 -0.815 -1.505
H 0.050 2.706 -2.119
C -1.335 -1.601 2.564
H -1.493 0.911 2.859
H 2.254 -0.293 -2.873
C 0.036 1.126 -0.674
C 0.495 -0.334 -0.565
H 2.205 2.164 -3.183
C -1.004 0.779 1.893
C 0.065 -2.567 0.404
C 2.620 0.371 -2.087
H 0.002 1.090 -2.817
N -1.410 1.172 -0.518
H 0.617 -2.941 -0.448
H 2.402 2.404 -1.451
C 1.970 1.742 -2.204
H -1.815 1.828 -1.171
C -1.168 -2.971 2.419
C -1.849 1.491 0.839
C -0.457 -3.458 1.330
H -1.798 2.568 1.049
C 0.455 1.695 -2.025
H 0.549 1.718 0.093
H -0.033 1.267 1.979
H 3.702 0.441 -2.186
H -0.313 -4.521 1.198
C -0.096 -1.185 0.540
H -2.891 1.184 0.939
SMILES: c1ccc2c(c1)CCN[C@@H]1CCCS[C@@H]21